## Bond dissociation enthalpies, computed (gas phase, 298.15 K, from a machine-learned potential, ±0.5 kcal/mol)

### CC(=O)CC(Br)C#N

| bond | radicals formed | bond dissociation enthalpy (kcal/mol) |
| --- | --- | --- |
| C-C | methyl radical, [CH3] + N#CC(Br)C[C]=O | 87.1 |
| C-C | acetyl radical, C[C]=O + [CH2]C(Br)C#N | 82.2 |
| C-C | [CH2]C(C)=O + N#C[CH]Br | 76.0 |
| C-Br | CC(=O)C[CH]C#N + bromine atom, [Br] | 57.9 |
| C-C | CC(=O)C[CH]Br + [C]#N | 114.0 |
| C-H | [CH2]C(=O)CC(Br)C#N + hydrogen atom, [H] | 96.4 |
| C-H | CC(=O)[CH]C(Br)C#N + hydrogen atom, [H] | 93.0 |
| C-H | CC(=O)C[C](Br)C#N + hydrogen atom, [H] | 90.8 |

### CN(CC(N)=O)N=O

| bond | radicals formed | bond dissociation enthalpy (kcal/mol) |
| --- | --- | --- |
| C-N | methyl radical, [CH3] + NC(=O)C[N]N=O | 70.2 |
| C-N | C[N]N=O + [CH2]C(N)=O | 66.5 |
| C-C | [CH2]N(C)N=O + N[C]=O | 77.1 |
| C-N | CN(C[C]=O)N=O + amino radical, [NH2] | 101.6 |
| N-N | C[N]CC(N)=O + [N]=O | 44.1 |
| C-H | [CH2]N(CC(N)=O)N=O + hydrogen atom, [H] | 91.6 |
| C-H | CN([CH]C(N)=O)N=O + hydrogen atom, [H] | 86.9 |
| N-H | CN(CC([NH])=O)N=O + hydrogen atom, [H] | 114.3 |